**Conformers, computed (gas phase, atoms numbered as in the SMILES, hydrogens last, ±0.4 kJ/mol)**

**O=C(Cc1n[nH]c(OC(F)(F)F)n1)C1CSC1**

| conformer | shape | energy above the lowest (kJ/mol) |
| --- | --- | --- |
| 1 | O1-C2-C3-C4 143°; C2-C3-C4-N5 101°; N6-C7-O8-C9 -168°; C7-O8-C9-F10 176°; O1-C2-C14-C15 10° | 0.0 |
| 2 | O1-C2-C3-C4 146°; C2-C3-C4-N5 114°; N6-C7-O8-C9 -178°; C7-O8-C9-F10 61°; O1-C2-C14-C15 119° | 0.6 |
| 3 | O1-C2-C3-C4 145°; C2-C3-C4-N5 113°; N6-C7-O8-C9 179°; C7-O8-C9-F10 -180°; O1-C2-C14-C15 120° | 0.7 |
| 4 | O1-C2-C3-C4 155°; C2-C3-C4-N5 121°; N6-C7-O8-C9 -169°; C7-O8-C9-F10 176°; O1-C2-C14-C15 124° | 0.7 |
| 5 | O1-C2-C3-C4 135°; C2-C3-C4-N5 -97°; N6-C7-O8-C9 179°; C7-O8-C9-F10 62°; O1-C2-C14-C15 117° | 0.9 |

**N=C(Cc1ccc(F)cc1)OCCCl**

| conformer | shape | energy above the lowest (kJ/mol) |
| --- | --- | --- |
| 1 | N1-C2-C3-C4 1°; C2-C3-C4-C5 90°; N1-C2-O11-C12 1°; C2-O11-C12-C13 76°; O11-C12-C13-Cl14 61° | 0.0 |
| 2 | N1-C2-C3-C4 0°; C2-C3-C4-C5 85°; N1-C2-O11-C12 -3°; C2-O11-C12-C13 81°; O11-C12-C13-Cl14 175° | 0.8 |
| 3 | N1-C2-C3-C4 1°; C2-C3-C4-C5 89°; N1-C2-O11-C12 2°; C2-O11-C12-C13 178°; O11-C12-C13-Cl14 -68° | 1.6 |
| 4 | N1-C2-C3-C4 0°; C2-C3-C4-C5 91°; N1-C2-O11-C12 0°; C2-O11-C12-C13 -180°; O11-C12-C13-Cl14 180° | 2.2 |

**OCCCCc1cccc2ccccc12**

| conformer | shape | energy above the lowest (kJ/mol) |
| --- | --- | --- |
| 1 | H16-O1-C2-C3 -62°; O1-C2-C3-C4 -52°; C2-C3-C4-C5 -61°; C3-C4-C5-C6 178°; C4-C5-C6-C7 102° | 0.0 |
| 2 | H16-O1-C2-C3 -177°; O1-C2-C3-C4 64°; C2-C3-C4-C5 -180°; C3-C4-C5-C6 -180°; C4-C5-C6-C7 100° | 1.4 |
| 3 | H16-O1-C2-C3 66°; O1-C2-C3-C4 61°; C2-C3-C4-C5 -175°; C3-C4-C5-C6 -64°; C4-C5-C6-C7 102° | 1.7 |
| 4 | H16-O1-C2-C3 -61°; O1-C2-C3-C4 -178°; C2-C3-C4-C5 179°; C3-C4-C5-C6 63°; C4-C5-C6-C7 -103° | 1.8 |
| 5 | H16-O1-C2-C3 60°; O1-C2-C3-C4 178°; C2-C3-C4-C5 178°; C3-C4-C5-C6 180°; C4-C5-C6-C7 100° | 2.7 |

**COC[C@@H](C)[C@@H]1C[C@@H](SC#N)[C@@H]1Cl**

| conformer | shape | energy above the lowest (kJ/mol) |
| --- | --- | --- |
| 1 | C1-O2-C3-C4 180°; O2-C3-C4-C5 -64°; C3-C4-C6-C7 -85°; C7-C8-S9-C10 52° | 0.0 |
| 2 | C1-O2-C3-C4 179°; O2-C3-C4-C5 173°; C3-C4-C6-C7 -80°; C7-C8-S9-C10 51° | 0.7 |
| 3 | C1-O2-C3-C4 -179°; O2-C3-C4-C5 -59°; C3-C4-C6-C7 -177°; C7-C8-S9-C10 52° | 1.7 |
| 4 | C1-O2-C3-C4 179°; O2-C3-C4-C5 65°; C3-C4-C6-C7 -176°; C7-C8-S9-C10 52° | 2.2 |
| 5 | C1-O2-C3-C4 180°; O2-C3-C4-C5 -63°; C3-C4-C6-C7 173°; C7-C8-S9-C10 163° | 2.6 |